Computed reaction energies (isolated molecules, 298.15 K, machine-learned potential, ±2 kJ/mol):

reaction,type,heat of reaction (kJ/mol)
O=C(O)CN=CCBr + methane (C) -> bromomethane (CBr) + CC=NCC(=O)O,exchange of groups with methane,4